## Electron affinities of radicals, calculated (isolated molecules, 298.15 K, ±0.5 kcal/mol)

| radical | anion | electron affinity (kcal/mol) |
| --- | --- | --- |
| O=C1[CH]C(O)CCN1Br | O=C1[CH-]C(O)CCN1Br | 52.0 |
| [O]C1CCN(Br)C(=O)C1 | O=C1CC([O-])CCN1Br | 61.9 |
| O=C1[CH]C(O)CCN1C(F)(F)F | O=C1[CH-]C(O)CCN1C(F)(F)F | 57.2 |
| [O]C1CCN(C(F)(F)F)C(=O)C1 | O=C1CC([O-])CCN1C(F)(F)F | 64.0 |
| O=C1[CH]C(O)CCN1C1CC1 | O=C1[CH-]C(O)CCN1C1CC1 | 45.5 |
| [O]C1CCN(C2CC2)C(=O)C1 | O=C1CC([O-])CCN1C1CC1 | 55.8 |
| O=C1[CH]C(O)CCN1CO | O=C1[CH-]C(O)CCN1CO | 51.5 |
| [O]C1CCN(CO)C(=O)C1 | O=C1CC([O-])CCN1CO | 58.9 |
| [O]CN1CCC(O)CC1=O | O=C1CC(O)CCN1C[O-] | 59.1 |
| O=C1[CH]C(O)CCN1Cc1ccccc1 | O=C1[CH-]C(O)CCN1Cc1ccccc1 | 48.2 |
| [O]C1CCN(Cc2ccccc2)C(=O)C1 | O=C1CC([O-])CCN1Cc1ccccc1 | 60.3 |
| O=C1[CH]C(O)CCN1O | O=C1[CH-]C(O)CCN1O | 54.1 |
| [O]C1CCN(O)C(=O)C1 | O=C1CC([O-])CCN1O | 61.0 |
| [O]N1CCC(O)CC1=O | O=C1CC(O)CCN1[O-] | 37.7 |
| O=C1[CH]C(O)CCN1[N+](=O)[O-] | O=C1[CH-]C(O)CCN1[N+](=O)[O-] | 63.6 |
| [O]C1CCN([N+](=O)[O-])C(=O)C1 | O=C1CC([O-])CCN1[N+](=O)[O-] | 68.2 |
| O=C1[CH]C(S)CCN1Br | O=C1[CH-]C(S)CCN1Br | 51.3 |
| O=C1CC([S])CCN1Br | O=C1CC([S-])CCN1Br | 62.1 |